**Calculated bonds broken and formed (gas phase, 298.15 K, bond dissociation enthalpies in kJ/mol, from a machine-learned potential, ±1.9 kJ/mol)**

NC(N)=S + methane (C) -> CNC(N)=S + hydrogen ([H][H])
Broken: N-H in NC(N)=S 403, C-H in methane (C) 438
Formed: N-C in CNC(N)=S 330, H-H in hydrogen ([H][H]) 435
ΔH = 841 - 765 = 76 kJ/mol

NNC(N)=S + methane (C) -> methylamine (CN) + NC(N)=S
Broken: N-N in NNC(N)=S 263, C-H in methane (C) 438
Formed: N-C in methylamine (CN) 352, N-H in NC(N)=S 403
ΔH = 701 - 755 = -54 kJ/mol

O=[N+]([O-])NC(=S)NCF + chlorine (ClCl) -> O=[N+]([O-])NC(=S)NC(F)Cl + hydrogen chloride (Cl)
Broken: C-H in O=[N+]([O-])NC(=S)NCF 407, Cl-Cl in chlorine (ClCl) 242
Formed: C-Cl in O=[N+]([O-])NC(=S)NC(F)Cl 336, H-Cl in hydrogen chloride (Cl) 431
ΔH = 649 - 767 = -118 kJ/mol

C#CCNCC(=O)O + hydrogen ([H][H]) -> C#CCNC + formic acid (O=CO)
Broken: C-C in C#CCNCC(=O)O 359, H-H in hydrogen ([H][H]) 435
Formed: C-H in C#CCNC 393, C-H in formic acid (O=CO) 412
ΔH = 794 - 805 = -11 kJ/mol

C=C(C)NCC(=O)O + chloromethane (CCl) -> isobutene (C=C(C)C) + O=C(O)CNCl
Broken: C-N in C=C(C)NCC(=O)O 415, C-Cl in chloromethane (CCl) 350
Formed: C-C in isobutene (C=C(C)C) 415, N-Cl in O=C(O)CNCl 246
ΔH = 765 - 661 = 104 kJ/mol